Calculated reaction enthalpies from bond strengths (isolated molecules, 298.15 K, bond dissociation enthalpies in kcal/mol, ±0.5 kcal/mol)

NCC=CCC(N)=O + ClCl (chlorine) -> Cl (hydrogen chloride) + NC(=O)CC=CC(N)Cl: ΔH -32.8 kcal/mol
  broken: H-C in NCC=CCC(N)=O 80.5, Cl-Cl in ClCl (chlorine) 57.8
  formed: H-Cl in Cl (hydrogen chloride) 103.0, C-Cl in NC(=O)CC=CC(N)Cl 68.1

NCC=CCCO + CCl (chloromethane) -> CCCO (1-propanol) + NCC=CCl: ΔH 1.4 kcal/mol
  broken: C-C in NCC=CCCO 102.6, C-Cl in CCl (chloromethane) 83.6
  formed: C-C in CCCO (1-propanol) 89.7, C-Cl in NCC=CCl 95.1